Calculated acidities of CCC(O)CC(C)(C)C (gas phase, 298.15 K, ±0.5 kcal/mol)

| ion formed | atom | deprotonation enthalpy (kcal/mol) |
| --- | --- | --- |
| CCC([O-])CC(C)(C)C | O | 369.2 |